## Proton affinities (computed, gas phase, 298.15 K, machine-learned potential, ±2 kJ/mol)

### O=CCNS(=O)(=O)CC(F)(F)F

| ion formed | atom | proton affinity (kJ/mol) |
| --- | --- | --- |
| O=CCNS(=O)(=[OH+])CC(F)(F)F | O | 800.6 |
| O=S(=O)(CC(F)(F)F)NCC=[OH+] | O | 800.5 |

### O=CCNS(=O)(=O)CC1CC1

| ion formed | atom | proton affinity (kJ/mol) |
| --- | --- | --- |
| O=CCNS(=O)(=[OH+])CC1CC1 | O | 847.3 |

### O=CCNS(=O)(=O)CC=O

| ion formed | atom | proton affinity (kJ/mol) |
| --- | --- | --- |
| O=CCNS(=O)(=[OH+])CC=O | O | 829.8 |
| O=CCS(=O)(=O)NCC=[OH+] | O | 829.1 |
| O=CCNS(=O)(=O)CC=[OH+] | O | 823.5 |

### O=CCNS(=O)(=O)CCc1ccccc1

| ion formed | atom | proton affinity (kJ/mol) |
| --- | --- | --- |
| O=CCNS(=O)(=[OH+])CCc1ccccc1 | O | 865.2 |

### O=CCNS(=O)(=O)CF

| ion formed | atom | proton affinity (kJ/mol) |
| --- | --- | --- |
| O=CCNS(=O)(=[OH+])CF | O | 800.4 |
| O=S(=O)(CF)NCC=[OH+] | O | 789.8 |

### O=CCS(=O)(=O)NCBr

| ion formed | atom | proton affinity (kJ/mol) |
| --- | --- | --- |
| O=S(=O)(CC=[OH+])NCBr | O | 793.4 |
| O=CCS(=O)(=[OH+])NCBr | O | 789.2 |

### O=CCS(=O)(=O)NCC(=O)O

| ion formed | atom | proton affinity (kJ/mol) |
| --- | --- | --- |
| O=CCS(=O)(=O)NCC(O)=[OH+] | O | 840.0 |
| O=CCS(=O)(=[OH+])NCC(=O)O | O | 835.2 |
| O=C(O)CNS(=O)(=O)CC=[OH+] | O | 811.4 |
| O=CCS(=O)(=O)NCC(=O)[OH2+] | O | 772.1 |

### O=CCS(=O)(=O)NCC(F)(F)F

| ion formed | atom | proton affinity (kJ/mol) |
| --- | --- | --- |
| O=CCS(=O)(=[OH+])NCC(F)(F)F | O | 799.0 |
| O=S(=O)(CC=[OH+])NCC(F)(F)F | O | 795.3 |

### O=CCS(=O)(=O)NCCl

| ion formed | atom | proton affinity (kJ/mol) |
| --- | --- | --- |
| O=S(=O)(CC=[OH+])NCCl | O | 788.6 |
| O=CCS(=O)(=[OH+])NCCl | O | 783.2 |

### O=CCS(=O)(=O)NCF

| ion formed | atom | proton affinity (kJ/mol) |
| --- | --- | --- |
| O=CCS(=O)(=[OH+])NCF | O | 787.6 |
| O=S(=O)(CC=[OH+])NCF | O | 784.2 |

### O=CCS(=O)(=O)NC[N+](=O)[O-]

| ion formed | atom | proton affinity (kJ/mol) |
| --- | --- | --- |
| O=CCS(=O)(=[OH+])NC[N+](=O)[O-] | O | 780.4 |
| O=[N+]([O-])CNS(=O)(=O)CC=[OH+] | O | 774.6 |

### O=CCS(=O)(=O)NCc1ccccc1

| ion formed | atom | proton affinity (kJ/mol) |
| --- | --- | --- |
| O=S(=O)(CC=[OH+])NCc1ccccc1 | O | 829.5 |
| O=CCS(=O)(=[OH+])NCc1ccccc1 | O | 828.4 |